Enthalpies of homolysis, computed (isolated molecules, 298.15 K, some bonds left out, ±0.02 eV):

**C[Si](C)(C)c1cnc(Nc2ccccc2)[nH]1**

bond: radicals formed | enthalpy of homolysis (eV)
- C-H: C[Si](C)(C)c1[c]nc(Nc2ccccc2)[nH]1 + hydrogen atom ([H]) | 5.079
- C-Si: C[Si](C)C + [c]1cnc(Nc2ccccc2)[nH]1 | 4.952
- C-H: C[Si](C)(C)c1cnc(Nc2cc[c]cc2)[nH]1 + hydrogen atom ([H]) | 4.930
- C-H: C[Si](C)(C)c1cnc(Nc2c[c]ccc2)[nH]1 + hydrogen atom ([H]) | 4.873
- C-H: C[Si](C)(C)c1cnc(Nc2[c]cccc2)[nH]1 + hydrogen atom ([H]) | 4.799
- C-H: [CH2][Si](C)(C)c1cnc(Nc2ccccc2)[nH]1 + hydrogen atom ([H]) | 4.379
- C-N: C[Si](C)(C)c1cn[c][nH]1 + [NH]c1ccccc1 | 4.130
- C-Si: methyl radical ([CH3]) + C[Si](C)c1cnc(Nc2ccccc2)[nH]1 | 3.960
- C-N: C[Si](C)(C)c1cnc([NH])[nH]1 + phenyl radical ([c]1ccccc1) | 3.553
- N-H: C[Si](C)(C)C1=CN=C(Nc2ccccc2)[N]1 + hydrogen atom ([H]) | 3.497
- N-H: C[Si](C)(C)c1cnc([N]c2ccccc2)[nH]1 + hydrogen atom ([H]) | 3.426

**C[Si](C)(C)c1cnccn1**

- C-H: C[Si](C)(C)c1[c]nccn1 + hydrogen atom ([H]) | 4.632
- C-H: C[Si](C)(C)c1cnc[c]n1 + hydrogen atom ([H]) | 4.624
- C-H: C[Si](C)(C)c1cn[c]cn1 + hydrogen atom ([H]) | 4.620
- C-H: [CH2][Si](C)(C)c1cnccn1 + hydrogen atom ([H]) | 4.390
- C-Si: C[Si](C)C + [c]1cnccn1 | 4.242
- C-Si: methyl radical ([CH3]) + C[Si](C)c1cnccn1 | 3.980

**C[Si](C)(C)c1cnnc(Br)n1**

- C-H: C[Si](C)(C)c1[c]nnc(Br)n1 + hydrogen atom ([H]) | 4.743
- C-H: [CH2][Si](C)(C)c1cnnc(Br)n1 + hydrogen atom ([H]) | 4.391
- C-Si: C[Si](C)C + Brc1n[c]cnn1 | 4.239
- C-Si: methyl radical ([CH3]) + C[Si](C)c1cnnc(Br)n1 | 4.082
- C-Br: C[Si](C)(C)c1cnn[c]n1 + bromine atom ([Br]) | 3.373

**C[Si](C)(C)c1cnsn1**

- C-H: C[Si](C)(C)c1[c]nsn1 + hydrogen atom ([H]) | 4.870
- C-Si: C[Si](C)C + [c]1cnsn1 | 4.581
- C-H: [CH2][Si](C)(C)c1cnsn1 + hydrogen atom ([H]) | 4.379
- C-Si: methyl radical ([CH3]) + C[Si](C)c1cnsn1 | 4.051

**C[Si](C)(C)c1conn1**

- C-Si: C[Si](C)C + [c]1conn1 | 5.002
- C-H: [CH2][Si](C)(C)c1conn1 + hydrogen atom ([H]) | 4.357
- C-Si: methyl radical ([CH3]) + C[Si](C)c1conn1 | 3.984

**C[Si](C)(C)c1csc2cccnc12**

- C-H: C[Si](C)(C)c1[c]sc2cccnc12 + hydrogen atom ([H]) | 5.005
- C-H: C[Si](C)(C)c1csc2c[c]cnc12 + hydrogen atom ([H]) | 4.930
- C-Si: C[Si](C)C + [c]1csc2cccnc12 | 4.866
- C-H: C[Si](C)(C)c1csc2[c]ccnc12 + hydrogen atom ([H]) | 4.866
- C-H: C[Si](C)(C)c1csc2cc[c]nc12 + hydrogen atom ([H]) | 4.657
- C-H: [CH2][Si](C)(C)c1csc2cccnc12 + hydrogen atom ([H]) | 4.395
- C-Si: methyl radical ([CH3]) + C[Si](C)c1csc2cccnc12 | 4.008

**C[Si](C)(C)c1csnn1**

- C-H: C[Si](C)(C)c1[c]snn1 + hydrogen atom ([H]) | 5.123
- C-Si: C[Si](C)C + [c]1csnn1 | 4.784
- C-H: [CH2][Si](C)(C)c1csnn1 + hydrogen atom ([H]) | 4.395
- C-Si: methyl radical ([CH3]) + C[Si](C)c1csnn1 | 4.009

**C[Si](C)(C)c1nc(C(=O)c2cncnc2C(N)=O)ccc1C#N**

- C-C: C[Si](C)(C)c1[c]ccc(C(=O)c2cncnc2C(N)=O)n1 + [C]#N | 5.748
- N-H: C[Si](C)(C)c1nc(C(=O)c2cncnc2C([NH])=O)ccc1C#N + hydrogen atom ([H]) | 5.047
- C-H: C[Si](C)(C)c1nc(C(=O)c2cncnc2C(N)=O)[c]cc1C#N + hydrogen atom ([H]) | 5.003
- C-H: C[Si](C)(C)c1nc(C(=O)c2cncnc2C(N)=O)c[c]c1C#N + hydrogen atom ([H]) | 4.903
- C-H: C[Si](C)(C)c1nc(C(=O)c2cn[c]nc2C(N)=O)ccc1C#N + hydrogen atom ([H]) | 4.751
- C-H: C[Si](C)(C)c1nc(C(=O)c2[c]ncnc2C(N)=O)ccc1C#N + hydrogen atom ([H]) | 4.710
- C-N: C[Si](C)(C)c1nc(C(=O)c2cncnc2[C]=O)ccc1C#N + amino radical ([NH2]) | 4.606
- C-C: C[Si](C)(C)c1nc([C]=O)ccc1C#N + NC(=O)c1[c]cncn1 | 4.505
- C-Si: C[Si](C)C + N#Cc1[c]nc(C(=O)c2cncnc2C(N)=O)cc1 | 4.406
- C-H: [CH2][Si](C)(C)c1nc(C(=O)c2cncnc2C(N)=O)ccc1C#N + hydrogen atom ([H]) | 4.386
- C-C: C[Si](C)(C)c1nc(C(=O)c2[c]ncnc2)ccc1C#N + N[C]=O | 4.258
- C-Si: methyl radical ([CH3]) + C[Si](C)c1nc(C(=O)c2cncnc2C(N)=O)ccc1C#N | 3.985
- C-C: C[Si](C)(C)c1n[c]ccc1C#N + NC(=O)c1ncncc1[C]=O | 3.971